Calculated bond strengths (gas phase, 298.15 K, from a machine-learned potential, ±0.5 kcal/mol)

C1CC2SCCC2O1

| bond | radicals formed | bond dissociation enthalpy (kcal/mol) |
| --- | --- | --- |
| C-H | [CH]1CC2SCCC2O1 + [H] | 94.4 |
| C-H | [CH]1COC2CCSC12 + [H] | 98.0 |
| C-H | C1C[C]2SCCC2O1 + [H] | 95.2 |
| C-H | [CH]1CC2OCCC2S1 + [H] | 93.0 |
| C-H | [CH]1CSC2CCOC12 + [H] | 100.9 |
| C-H | C1CC2SCC[C]2O1 + [H] | 95.6 |

CCOc1nnsc1S

| bond | radicals formed | bond dissociation enthalpy (kcal/mol) |
| --- | --- | --- |
| C-C | [CH3] + [CH2]Oc1nnsc1S | 90.6 |
| C-O | [CH2]C + [O]c1nnsc1S | 59.4 |
| C-O | CC[O] + Sc1[c]nns1 | 108.0 |
| C-S | CCOc1[c]snn1 + [SH] | 93.8 |
| C-H | [CH2]COc1nnsc1S + [H] | 103.1 |
| C-H | C[CH]Oc1nnsc1S + [H] | 97.8 |
| S-H | CCOc1nnsc1[S] + [H] | 76.0 |

C#Cc1ccncc1N

| bond | radicals formed | bond dissociation enthalpy (kcal/mol) |
| --- | --- | --- |
| C-C | [C]#C + Nc1[c]ccnc1 | 141.1 |
| C-N | C#Cc1[c]cncc1 + [NH2] | 107.7 |
| C-H | [C]#Cc1ccncc1N + [H] | 127.3 |
| C-H | C#Cc1[c]cncc1N + [H] | 114.0 |
| C-H | C#Cc1c[c]ncc1N + [H] | 108.8 |
| C-H | C#Cc1ccn[c]c1N + [H] | 106.4 |
| N-H | C#Cc1ccncc1[NH] + [H] | 91.8 |